## Calculated reaction energies (isolated molecules, 298.15 K, ±2 to 5 kJ/mol)

reaction: type | reaction enthalpy (kJ/mol) | ΔG (kJ/mol) | log10 K
C=CCOC(=O)CCc1ccccc1 + hydrogen bromide, Br ⇌ O=C(CCc1ccccc1)OCCCBr: addition of hydrogen bromide to the C=C bond | -84.3 | -35.4 | 6.2
C=CCOC(=O)CCc1ccccc1 + chlorine, ClCl ⇌ C=CCOC(=O)CCc1ccc(Cl)cc1 + hydrogen chloride, Cl: chlorination of the aromatic ring | -127.9 | -123.6 | 21.6
CCNC(N)=O + methane, C ⇌ ethane, CC + CNC(N)=O: exchange of groups with methane | 19.8 | 15.1 | -2.6
CCNC(N)=O + chlorine, ClCl ⇌ CC(Cl)NC(N)=O + hydrogen chloride, Cl: chlorination of a saturated carbon | -137.5 | -133.9 | 23.5
COC(=O)N(O)C(O)(Oc1ncsn1)P(C)C[N+](=O)[O-] + chlorine, ClCl ⇌ COC(=O)N(O)C(O)(Oc1nsc(Cl)n1)P(C)C[N+](=O)[O-] + hydrogen chloride, Cl: chlorination of the aromatic ring | -103.7 | -101.7 | 17.8
COC(=O)N(O)C(O)(Oc1ncsn1)P(C)C[N+](=O)[O-] + water, O ⇌ COC(=O)O + CP(C[N+](=O)[O-])C(O)(NO)Oc1ncsn1: hydrolysis of the C(=O)-N bond | 10.1 | -0.3 | 0.1